# Conformers (computed, isolated molecules, atoms numbered as in the SMILES, hydrogens last, machine-learned potential, ±0.4 kJ/mol)

## COS(=O)(=O)OCS

conformer: shape | energy above the lowest (kJ/mol)
1: C1-O2-S3-O4 40°; O2-S3-O6-C7 -73°; S3-O6-C7-S8 164°; O6-C7-S8-H14 74° | 0.00
2: C1-O2-S3-O4 39°; O2-S3-O6-C7 -73°; S3-O6-C7-S8 175°; O6-C7-S8-H14 -76° | 1.76
3: C1-O2-S3-O4 69°; O2-S3-O6-C7 77°; S3-O6-C7-S8 93°; O6-C7-S8-H14 -76° | 2.69
4: C1-O2-S3-O4 -41°; O2-S3-O6-C7 -180°; S3-O6-C7-S8 175°; O6-C7-S8-H14 -78° | 6.08
5: C1-O2-S3-O4 73°; O2-S3-O6-C7 73°; S3-O6-C7-S8 177°; O6-C7-S8-H14 76° | 6.94

## CC(C)(C)[C@@H]1C[C@H]1/C=C/C1CCC1

1: C1-C2-C5-C6 153°; C6-C7-C8-C9 -147°; C8-C9-C10-C11 116° | 0.00
2: C1-C2-C5-C6 150°; C6-C7-C8-C9 -148°; C8-C9-C10-C11 115° | 0.14
3: C1-C2-C5-C6 38°; C6-C7-C8-C9 -16°; C8-C9-C10-C11 -126° | 2.54
4: C1-C2-C5-C6 30°; C6-C7-C8-C9 -20°; C8-C9-C10-C11 -128° | 2.63
5: C1-C2-C5-C6 -81°; C6-C7-C8-C9 96°; C8-C9-C10-C11 -129° | 2.90

## CC#CC[C@@H](N)CC=O

1: C3-C4-C5-N6 178°; C4-C5-N6-H16 -173°; C4-C5-C7-C8 176°; C5-C7-C8-O9 0° | 0.00
2: C3-C4-C5-N6 176°; C4-C5-N6-H16 -62°; C4-C5-C7-C8 -66°; C5-C7-C8-O9 -3° | 3.42
3: C3-C4-C5-N6 60°; C4-C5-N6-H16 -59°; C4-C5-C7-C8 -67°; C5-C7-C8-O9 -1° | 4.19
4: C3-C4-C5-N6 58°; C4-C5-N6-H16 -54°; C4-C5-C7-C8 178°; C5-C7-C8-O9 140° | 5.61
5: C3-C4-C5-N6 -59°; C4-C5-N6-H16 -60°; C4-C5-C7-C8 178°; C5-C7-C8-O9 143° | 5.98

## C=C[C@@H](C=O)S/C=C/c1ccc(F)cc1

1: C1-C2-C3-C4 129°; C2-C3-C4-O5 21°; C2-C3-S6-C7 -59°; C3-S6-C7-C8 142°; C7-C8-C9-C10 2° | 0.00
2: C1-C2-C3-C4 125°; C2-C3-C4-O5 -139°; C2-C3-S6-C7 176°; C3-S6-C7-C8 -152°; C7-C8-C9-C10 180° | 0.69
3: C1-C2-C3-C4 -6°; C2-C3-C4-O5 27°; C2-C3-S6-C7 -60°; C3-S6-C7-C8 150°; C7-C8-C9-C10 -180° | 4.28
4: C1-C2-C3-C4 -9°; C2-C3-C4-O5 25°; C2-C3-S6-C7 -64°; C3-S6-C7-C8 -147°; C7-C8-C9-C10 6° | 4.64

## COC(=O)/C=C/CN(C)C

1: C1-O2-C3-O4 0°; O2-C3-C5-C6 179°; C5-C6-C7-N8 128°; C6-C7-N8-C9 -68° | 0.00
2: C1-O2-C3-O4 -1°; O2-C3-C5-C6 -179°; C5-C6-C7-N8 13°; C6-C7-N8-C9 -161° | 0.54
3: C1-O2-C3-O4 1°; O2-C3-C5-C6 1°; C5-C6-C7-N8 13°; C6-C7-N8-C9 -162° | 3.38
4: C1-O2-C3-O4 0°; O2-C3-C5-C6 -180°; C5-C6-C7-N8 118°; C6-C7-N8-C9 -61° | 5.36
5: C1-O2-C3-O4 0°; O2-C3-C5-C6 179°; C5-C6-C7-N8 117°; C6-C7-N8-C9 -173° | 6.75

## C=C/C=C(/CO)C(=O)CC

1: C1-C2-C3-C4 -180°; C3-C4-C5-O6 122°; C4-C5-O6-H17 -57°; C3-C4-C7-O8 -29°; C4-C7-C9-C10 -178° | 0.00
2: C1-C2-C3-C4 178°; C3-C4-C5-O6 -115°; C4-C5-O6-H17 -67°; C3-C4-C7-O8 175°; C4-C7-C9-C10 -174°; hydrogen bond O6-H···O8 2.12 Å | 0.06
3: C1-C2-C3-C4 -179°; C3-C4-C5-O6 109°; C4-C5-O6-H17 64°; C3-C4-C7-O8 -163°; C4-C7-C9-C10 61°; hydrogen bond O6-H···O8 2.10 Å | 5.00
4: C1-C2-C3-C4 179°; C3-C4-C5-O6 102°; C4-C5-O6-H17 -58°; C3-C4-C7-O8 30°; C4-C7-C9-C10 88° | 8.39
5: C1-C2-C3-C4 179°; C3-C4-C5-O6 100°; C4-C5-O6-H17 177°; C3-C4-C7-O8 31°; C4-C7-C9-C10 80° | 12.39